# Computed reaction thermochemistry (isolated molecules, 298.15 K, ±3 kJ/mol)

| reaction | type | ΔH (kJ/mol) |
| --- | --- | --- |
| NCC1CC(Cc2ccccc2Cl)C(=O)O1 + hydrogen chloride (Cl) → NCC1CC(Cc2ccccc2)C(=O)O1 + chlorine (ClCl) | reverse of the chlorination of the aromatic ring | 125 |
| NCC1CC(Cc2cccc(Cl)c2)C(=O)O1 + hydrogen chloride (Cl) → NCC1CC(Cc2ccccc2)C(=O)O1 + chlorine (ClCl) | reverse of the chlorination of the aromatic ring | 122 |
| NCC1CC(Cc2cccc([N+](=O)[O-])c2)C(=O)O1 + water (O) → NCC1CC(Cc2ccccc2)C(=O)O1 + nitric acid (O[N+](=O)[O-]) | reverse of the nitration of the aromatic ring with nitric acid | 130 |
| CC1CC(Cc2ccccc2)C(=O)O1 + methylamine (CN) → NCC1CC(Cc2ccccc2)C(=O)O1 + methane (C) | reverse of the exchange of groups with methane | -23 |
| CC1CC(CN)OC1=O + toluene (Cc1ccccc1) → NCC1CC(Cc2ccccc2)C(=O)O1 + methane (C) | reverse of the exchange of groups with methane | -16 |
| NCC1(Cl)CC(Cc2ccccc2)C(=O)O1 + hydrogen chloride (Cl) → NCC1CC(Cc2ccccc2)C(=O)O1 + chlorine (ClCl) | reverse of the chlorination of a saturated carbon | 138 |
| NCC1CC(C(Cl)c2ccccc2)C(=O)O1 + hydrogen chloride (Cl) → NCC1CC(Cc2ccccc2)C(=O)O1 + chlorine (ClCl) | reverse of the chlorination of a saturated carbon | 115 |
| NCC1CC(Cc2ccc([N+](=O)[O-])cc2)C(=O)O1 + water (O) → NCC1CC(Cc2ccccc2)C(=O)O1 + nitric acid (O[N+](=O)[O-]) | reverse of the nitration of the aromatic ring with nitric acid | 127 |
| O=C(O)C(c1ccco1)C(Cl)Br + hydrogen chloride (Cl) → O=C(O)C(CBr)c1ccco1 + chlorine (ClCl) | reverse of the chlorination of a saturated carbon | 104 |
| COC(=O)C(CBr)c1ccco1 + water (O) → O=C(O)C(CBr)c1ccco1 + methanol (CO) | reverse of the esterification with methanol | 24 |
| 2-methylfuran (Cc1ccco1) + O=C(O)CCBr → O=C(O)C(CBr)c1ccco1 + methane (C) | reverse of the exchange of groups with methane | -4 |
| O=C(O)C(Cl)(CBr)c1ccco1 + hydrogen chloride (Cl) → O=C(O)C(CBr)c1ccco1 + chlorine (ClCl) | reverse of the chlorination of a saturated carbon | 103 |
| O=C(O)C(CBr)c1cc([N+](=O)[O-])co1 + water (O) → O=C(O)C(CBr)c1ccco1 + nitric acid (O[N+](=O)[O-]) | reverse of the nitration of the aromatic ring with nitric acid | 110 |
| O=C(O)C(CBr)c1cc(Cl)co1 + hydrogen chloride (Cl) → O=C(O)C(CBr)c1ccco1 + chlorine (ClCl) | reverse of the chlorination of the aromatic ring | 107 |
| CNC(=O)C(CBr)c1ccco1 + water (O) → O=C(O)C(CBr)c1ccco1 + methylamine (CN) | reverse of the condensation of the acid with methylamine | 38 |
| O=C(O)C(CBr)c1occc1Cl + hydrogen chloride (Cl) → O=C(O)C(CBr)c1ccco1 + chlorine (ClCl) | reverse of the chlorination of the aromatic ring | 108 |
| FC(F)(Cl)CCCc1cccs1 + hydrogen chloride (Cl) → FC(F)CCCc1cccs1 + chlorine (ClCl) | reverse of the chlorination of a saturated carbon | 128 |
| O=[N+]([O-])c1csc(CCCC(F)F)c1 + water (O) → FC(F)CCCc1cccs1 + nitric acid (O[N+](=O)[O-]) | reverse of the nitration of the aromatic ring with nitric acid | 121 |
| CCCC(F)F + 2-methylthiophene (Cc1cccs1) → FC(F)CCCc1cccs1 + methane (C) | reverse of the exchange of groups with methane | -14 |
| O=[N+]([O-])c1ccc(CCCC(F)F)s1 + water (O) → FC(F)CCCc1cccs1 + nitric acid (O[N+](=O)[O-]) | reverse of the nitration of the aromatic ring with nitric acid | 111 |
| FC(F)CCCc1sccc1Cl + hydrogen chloride (Cl) → FC(F)CCCc1cccs1 + chlorine (ClCl) | reverse of the chlorination of the aromatic ring | 120 |
| FC(F)CCCc1ccc(Cl)s1 + hydrogen chloride (Cl) → FC(F)CCCc1cccs1 + chlorine (ClCl) | reverse of the chlorination of the aromatic ring | 106 |
| FC(F)C(Cl)CCc1cccs1 + hydrogen chloride (Cl) → FC(F)CCCc1cccs1 + chlorine (ClCl) | reverse of the chlorination of a saturated carbon | 120 |
| CCCCc1cccs1 + FCF → FC(F)CCCc1cccs1 + methane (C) | reverse of the exchange of groups with methane | -41 |
| COC(=O)CNC(=O)C(N)C(=O)O + water (O) → NC(C(=O)O)C(=O)NCC(=O)O + methanol (CO) | reverse of the esterification with methanol | 22 |
| NC(Cl)(C(=O)O)C(=O)NCC(=O)O + hydrogen chloride (Cl) → NC(C(=O)O)C(=O)NCC(=O)O + chlorine (ClCl) | reverse of the chlorination of a saturated carbon | 107 |
| NC(C(=O)O)C(=O)NC(Cl)C(=O)O + hydrogen chloride (Cl) → NC(C(=O)O)C(=O)NCC(=O)O + chlorine (ClCl) | reverse of the chlorination of a saturated carbon | 108 |
| CNC(=O)CNC(=O)C(N)C(=O)O + water (O) → NC(C(=O)O)C(=O)NCC(=O)O + methylamine (CN) | reverse of the condensation of the acid with methylamine | 34 |
| NC(C(=O)O)C(=O)O + glycine (NCC(=O)O) → NC(C(=O)O)C(=O)NCC(=O)O + water (O) | reverse of the hydrolysis of the C(=O)-N bond | -37 |
| CCNC(=O)C(N)C(=O)O + formic acid (O=CO) → NC(C(=O)O)C(=O)NCC(=O)O + methane (C) | reverse of the exchange of groups with methane | -29 |
| CNC(=O)C(N)C(=O)NCC(=O)O + water (O) → NC(C(=O)O)C(=O)NCC(=O)O + methylamine (CN) | reverse of the condensation of the acid with methylamine | 40 |
| CNC(=O)C(N)C(=O)O + carbon dioxide (O=C=O) → NC(C(=O)O)C(=O)NCC(=O)O | reverse of the loss of carbon dioxide | 31 |